# Computed conformers (gas phase, atoms numbered as in the SMILES, hydrogens last, ±0.1 kcal/mol)

## CS[C@H]1CC[C@H]2C[C@@H](NC(=O)Nc3nnn[nH]3)N[C@@]21OC(F)(F)F

| conformer | shape | relative energy (kcal/mol) |
| --- | --- | --- |
| 1 | C1-S2-C3-C4 172°; C7-C8-N9-C10 -163°; C8-N9-C10-O11 13°; N9-C10-N12-C13 -178°; C10-N12-C13-N14 180°; hydrogen bond N17-H···O11 2.13 Å | 0.00 |
| 2 | C1-S2-C3-C4 66°; C7-C8-N9-C10 -148°; C8-N9-C10-O11 8°; N9-C10-N12-C13 -179°; C10-N12-C13-N14 180°; hydrogen bond N17-H···O11 2.12 Å | 0.85 |
| 3 | C1-S2-C3-C4 -38°; C7-C8-N9-C10 -144°; C8-N9-C10-O11 8°; N9-C10-N12-C13 -179°; C10-N12-C13-N14 180°; hydrogen bond N17-H···O11 2.12 Å | 1.39 |
| 4 | C1-S2-C3-C4 168°; C7-C8-N9-C10 -169°; C8-N9-C10-O11 -172°; N9-C10-N12-C13 178°; C10-N12-C13-N14 -180°; hydrogen bond N17-H···O11 2.11 Å | 1.50 |

## C[Si](C)(C)C[C@H](N)O

| conformer | shape | relative energy (kcal/mol) |
| --- | --- | --- |
| 1 | C1-Si2-C5-C6 -40°; Si2-C5-C6-N7 -58°; C5-C6-N7-H21 -56°; C5-C6-O8-H23 47° | 0.00 |
| 2 | C1-Si2-C5-C6 82°; Si2-C5-C6-N7 -57°; C5-C6-N7-H21 -63°; C5-C6-O8-H23 -173° | 0.36 |
| 3 | C1-Si2-C5-C6 42°; Si2-C5-C6-N7 170°; C5-C6-N7-H21 163°; C5-C6-O8-H23 79° | 0.53 |
| 4 | C1-Si2-C5-C6 42°; Si2-C5-C6-N7 50°; C5-C6-N7-H21 170°; C5-C6-O8-H23 71° | 1.25 |
| 5 | C1-Si2-C5-C6 -180°; Si2-C5-C6-N7 -77°; C5-C6-N7-H21 48°; C5-C6-O8-H23 73° | 1.42 |

## NCc1ccncc1Cl

| conformer | shape | relative energy (kcal/mol) |
| --- | --- | --- |
| 1 | H10-N1-C2-C3 57°; N1-C2-C3-C4 -105° | 0.00 |
| 2 | H10-N1-C2-C3 -76°; N1-C2-C3-C4 -6° | 0.08 |
| 3 | H10-N1-C2-C3 61°; N1-C2-C3-C4 0° | 0.49 |
| 4 | H10-N1-C2-C3 -65°; N1-C2-C3-C4 -100° | 1.03 |

## NCc1nnoc1S(N)(=O)=O

| conformer | shape | relative energy (kcal/mol) |
| --- | --- | --- |
| 1 | H12-N1-C2-C3 -81°; N1-C2-C3-N4 -159°; O6-C7-S8-N9 112°; C7-S8-N9-H16 56°; hydrogen bond N1-H···O10 2.26 Å; hydrogen bond N9-H···N1 2.19 Å | 0.00 |
| 2 | H12-N1-C2-C3 -64°; N1-C2-C3-N4 -101°; O6-C7-S8-N9 47°; C7-S8-N9-H16 -71° | 1.97 |
| 3 | H12-N1-C2-C3 55°; N1-C2-C3-N4 -104°; O6-C7-S8-N9 -68°; C7-S8-N9-H16 -111° | 2.16 |
| 4 | H12-N1-C2-C3 -57°; N1-C2-C3-N4 147°; O6-C7-S8-N9 144°; C7-S8-N9-H16 -139°; hydrogen bond N9-H···N1 2.18 Å | 2.81 |
| 5 | H12-N1-C2-C3 -80°; N1-C2-C3-N4 -109°; O6-C7-S8-N9 59°; C7-S8-N9-H16 -114° | 2.82 |

## C=C(C)[C@H](O)[C@H](O)CS(C)(=O)=O

| conformer | shape | relative energy (kcal/mol) |
| --- | --- | --- |
| 1 | C1-C2-C4-O5 1°; C2-C4-O5-H19 -175°; C2-C4-C6-O7 -179°; C4-C6-O7-H21 -174°; C4-C6-C8-S9 -169°; hydrogen bond O5-H···O7 2.21 Å; hydrogen bond O7-H···O12 2.01 Å | 0.00 |
| 2 | C1-C2-C4-O5 140°; C2-C4-O5-H19 178°; C2-C4-C6-O7 -175°; C4-C6-O7-H21 -176°; C4-C6-C8-S9 -167°; hydrogen bond O7-H···O12 2.03 Å | 1.59 |
| 3 | C1-C2-C4-O5 8°; C2-C4-O5-H19 -66°; C2-C4-C6-O7 171°; C4-C6-O7-H21 -21°; C4-C6-C8-S9 75°; hydrogen bond O5-H···O11 1.80 Å; hydrogen bond O7-H···O5 2.01 Å | 1.85 |
| 4 | C1-C2-C4-O5 27°; C2-C4-O5-H19 41°; C2-C4-C6-O7 -59°; C4-C6-O7-H21 -174°; C4-C6-C8-S9 -171°; hydrogen bond O7-H···O12 1.96 Å | 2.12 |
| 5 | C1-C2-C4-O5 -129°; C2-C4-O5-H19 -88°; C2-C4-C6-O7 73°; C4-C6-O7-H21 177°; C4-C6-C8-S9 -166°; hydrogen bond O5-H···O7 2.13 Å; hydrogen bond O7-H···O12 2.02 Å | 2.52 |

## C=C(C)[C@H](O)[C@@H](O)CS(C)(=O)=O

| conformer | shape | relative energy (kcal/mol) |
| --- | --- | --- |
| 1 | C1-C2-C4-O5 -128°; C2-C4-O5-H19 -168°; C2-C4-C6-O7 174°; C4-C6-O7-H21 178°; C4-C6-C8-S9 172°; hydrogen bond O5-H···O7 2.13 Å; hydrogen bond O7-H···O11 1.98 Å | 0.00 |
| 2 | C1-C2-C4-O5 -123°; C2-C4-O5-H19 -167°; C2-C4-C6-O7 176°; C4-C6-O7-H21 -179°; C4-C6-C8-S9 166°; hydrogen bond O5-H···O7 2.15 Å; hydrogen bond O7-H···O11 2.06 Å | 0.03 |
| 3 | C1-C2-C4-O5 -116°; C2-C4-O5-H19 61°; C2-C4-C6-O7 177°; C4-C6-O7-H21 -47°; C4-C6-C8-S9 157°; hydrogen bond O7-H···O5 2.16 Å | 0.38 |
| 4 | C1-C2-C4-O5 -126°; C2-C4-O5-H19 70°; C2-C4-C6-O7 178°; C4-C6-O7-H21 -44°; C4-C6-C8-S9 -66°; hydrogen bond O7-H···O5 2.14 Å | 1.09 |
| 5 | C1-C2-C4-O5 43°; C2-C4-O5-H19 -169°; C2-C4-C6-O7 178°; C4-C6-O7-H21 180°; C4-C6-C8-S9 172°; hydrogen bond O5-H···O7 2.16 Å; hydrogen bond O7-H···O12 1.97 Å | 1.62 |